**Vibrations (computed, isolated molecules, harmonic)**

**CC(=O)OC(C)(C)CC(=O)O, C7H12O4**

Frequencies (harmonic, cm-1): 40, 61, 80, 109, 144, 173, 202, 214, 268, 289, 315, 339, 396, 441, 456, 479, 576, 605, 647, 650, 726, 820, 885, 902, 918, 947, 973, 1020, 1040, 1050, 1070, 1122, 1205, 1221, 1257, 1287, 1311, 1340, 1396, 1404, 1409, 1427, 1478, 1481, 1488, 1490, 1496, 1504, 1523, 1798, 1812, 3047, 3050, 3065, 3091, 3120, 3135, 3136, 3144, 3157, 3163, 3180, 3762
Zero-point energy: 498.4 kJ/mol
Entropy at 298.15 K (vibrations below 60 cm^-1 counted as 60): 456.4 J/(mol K)
Rotational constants (GHz): 1.411, 0.979, 0.739

**CC[C@@H]1CC[C@H](CO)CC1, C9H18O**

Frequencies (harmonic, cm-1): 58, 92, 106, 183, 201, 230, 257, 270, 288, 344, 383, 433, 438, 475, 514, 628, 763, 795, 810, 832, 911, 928, 947, 960, 972, 1016, 1036, 1060, 1067, 1086, 1112, 1116, 1135, 1154, 1182, 1215, 1226, 1270, 1296, 1307, 1319, 1332, 1346, 1369, 1378, 1387, 1390, 1396, 1401, 1414, 1418, 1430, 1484, 1490, 1494, 1496, 1506, 1508, 1516, 1522, 2978, 2993, 3007, 3014, 3016, 3020, 3023, 3028, 3037, 3054, 3061, 3069, 3079, 3088, 3108, 3108, 3119, 3841
Zero-point energy: 683.9 kJ/mol
Entropy at 298.15 K (vibrations below 60 cm^-1 counted as 60): 424.7 J/(mol K)
Rotational constants (GHz): 2.447, 0.723, 0.652

**CC[C@@H]1CC[C@@H](CO)CC1, C9H18O**

Frequencies (harmonic, cm-1): 66, 85, 124, 154, 211, 229, 240, 246, 274, 310, 390, 437, 445, 469, 485, 580, 764, 799, 802, 858, 911, 931, 949, 979, 991, 1028, 1050, 1068, 1076, 1085, 1099, 1125, 1148, 1178, 1193, 1236, 1243, 1266, 1278, 1287, 1315, 1319, 1329, 1346, 1352, 1378, 1391, 1395, 1405, 1414, 1418, 1458, 1484, 1490, 1493, 1497, 1505, 1508, 1516, 1524, 2981, 2988, 3000, 3003, 3008, 3009, 3016, 3018, 3034, 3036, 3053, 3060, 3065, 3078, 3096, 3108, 3119, 3862
Zero-point energy: 682.8 kJ/mol
Entropy at 298.15 K (vibrations below 60 cm^-1 counted as 60): 427.0 J/(mol K)
Rotational constants (GHz): 3.163, 0.629, 0.552

**C=C[C@H](OC(=O)CCC)Oc1ccccc1, C13H16O3**

Frequencies (harmonic, cm-1): 14, 30, 37, 56, 68, 93, 120, 141, 161, 212, 239, 265, 298, 305, 375, 385, 413, 422, 469, 516, 583, 599, 605, 625, 675, 703, 706, 765, 803, 841, 846, 886, 903, 911, 943, 952, 964, 982, 996, 999, 1011, 1017, 1048, 1072, 1104, 1109, 1125, 1144, 1171, 1198, 1210, 1218, 1258, 1275, 1307, 1312, 1328, 1360, 1364, 1382, 1390, 1413, 1421, 1468, 1480, 1492, 1494, 1508, 1514, 1535, 1640, 1652, 1703, 1788, 3038, 3046, 3057, 3092, 3102, 3112, 3118, 3122, 3151, 3184, 3187, 3192, 3205, 3211, 3215, 3247
Zero-point energy: 698.0 kJ/mol
Entropy at 298.15 K (vibrations below 60 cm^-1 counted as 60): 536.3 J/(mol K)
Rotational constants (GHz): 0.613, 0.403, 0.269

**CC(C)(C/N=N/c1ccncc1)c1ccns1, C12H14N4S**

Frequencies (harmonic, cm-1): 11, 16, 28, 58, 82, 112, 173, 193, 234, 252, 255, 291, 305, 320, 332, 388, 408, 421, 457, 508, 543, 556, 587, 646, 672, 675, 699, 751, 778, 826, 830, 846, 858, 884, 895, 924, 930, 962, 985, 1005, 1007, 1012, 1026, 1057, 1074, 1081, 1094, 1106, 1196, 1202, 1225, 1236, 1251, 1264, 1268, 1304, 1332, 1351, 1356, 1404, 1424, 1440, 1456, 1479, 1491, 1498, 1507, 1520, 1520, 1557, 1575, 1625, 1636, 3030, 3033, 3040, 3096, 3108, 3114, 3122, 3136, 3177, 3180, 3202, 3211, 3222, 3235
Zero-point energy: 647.1 kJ/mol
Entropy at 298.15 K (vibrations below 60 cm^-1 counted as 60): 527.6 J/(mol K)
Rotational constants (GHz): 0.740, 0.274, 0.231